Torsional energies, calculated (isolated molecules, the rest relaxed at each angle, atoms numbered as in the SMILES, hydrogens last, machine-learned potential, ±0.1 kcal/mol):

CCC(C)(C)[S@@](C)=O

C2-C3-S6-C7 angle (degrees)  relative energy (kcal/mol)
-165                         1.0
-150                         2.6
-135                         4.5
-120                         5.0
-105                         3.6
-90                          2.2
-75                          2.5
-60                          1.7
-45                          2.2
-30                          4.0
-15                          6.1
0                            6.9
15                           5.4
30                           2.8
45                           0.7
60                           0.0
75                           0.3
90                           1.5
105                          3.4
120                          4.6
135                          3.7
150                          1.8
165                          0.6
180                          0.5

C=C(C)c1ccc(N(C)C)[nH]1

C1-C2-C4-C5 angle (degrees)  relative energy (kcal/mol)
-165                         0.1
-150                         0.6
-135                         1.8
-120                         3.5
-105                         5.2
-90                          5.5
-75                          4.8
-60                          3.7
-45                          2.7
-30                          2.1
-15                          1.8
0                            1.8
15                           1.8
30                           2.1
45                           2.7
60                           3.7
75                           4.8
90                           5.5
105                          5.2
120                          3.5
135                          1.8
150                          0.6
165                          0.1
180                          0.0

C=CC[C@@H]1C[C@@H]1Br

C2-C3-C4-C5 angle (degrees)  relative energy (kcal/mol)
-165                         2.3
-150                         3.0
-135                         2.8
-120                         2.0
-105                         1.2
-90                          0.7
-75                          0.8
-60                          1.3
-45                          2.1
-30                          2.4
-15                          2.4
0                            2.8
15                           3.6
30                           4.3
45                           5.0
60                           6.0
75                           7.3
90                           7.9
105                          7.1
120                          4.4
135                          1.3
150                          0.0
165                          0.2
180                          1.2